Calculated electron affinities of radicals (isolated molecules, 298.15 K, from a machine-learned potential, ±0.4 kcal/mol):

radical: anion, electron affinity (kcal/mol)
- [NH]c1ccoc1S: [NH-]c1ccoc1S, 36.7
- Nc1ccoc1[S]: Nc1ccoc1[S-], 42.8